## Acidities of SC1CCOC1 (calculated, isolated molecules, 298.15 K, from a machine-learned potential, ±0.4 kcal/mol)

ion formed	atom	deprotonation enthalpy (kcal/mol)
[S-]C1CCOC1	S	347.6